Bond lengths and angles of NC(=O)/C(C[C@H]1CO1)=N\O, computed (gas phase, atoms numbered as in the SMILES, hydrogens last)

bond: length (Å)
N1-C2: 1.346
C2=O3: 1.233
C2-C4: 1.492
C4-C5: 1.506
C5-C6: 1.504
C6-C7: 1.459
C7-O8: 1.435
C4=N9: 1.293
N9-O10: 1.354
O8-C6: 1.441

angle: value (degrees)
N1-C2-O3: 121.9
N1-C2-C4: 116.9
O3-C2-C4: 121.2
C2-C4-C5: 121.8
C2-C4-N9: 123.5
C5-C4-N9: 114.7
C4-C5-C6: 114.3
C5-C6-C7: 120.8
C5-C6-O8: 116.3
C7-C6-O8: 59.3
C6-C7-O8: 59.7
C7-O8-C6: 61.0
C4-N9-O10: 119.2